# Bond lengths and angles, calculated (isolated molecules, atoms numbered as in the SMILES, hydrogens last)

## COC(=O)CO[SiH2]N(C)C

| bond | length (Å) |
| --- | --- |
| C1-O2 | 1.432 |
| O2-C3 | 1.341 |
| C3=O4 | 1.201 |
| C3-C5 | 1.516 |
| C5-O6 | 1.393 |
| O6-Si7 | 1.652 |
| Si7-N8 | 1.694 |
| N8-C9 | 1.452 |
| N8-C10 | 1.449 |

| angle | value (degrees) |
| --- | --- |
| C1-O2-C3 | 114.5 |
| O2-C3-O4 | 124.3 |
| O2-C3-C5 | 109.7 |
| O4-C3-C5 | 126.1 |
| C3-C5-O6 | 112.5 |
| C5-O6-Si7 | 123.0 |
| O6-Si7-N8 | 118.6 |
| Si7-N8-C9 | 120.8 |
| Si7-N8-C10 | 122.8 |
| C9-N8-C10 | 112.6 |

## COC(=O)CO[SiH2]OC(C)=O

| bond | length (Å) |
| --- | --- |
| C1-O2 | 1.432 |
| O2-C3 | 1.338 |
| C3=O4 | 1.201 |
| C3-C5 | 1.514 |
| C5-O6 | 1.400 |
| O6-Si7 | 1.623 |
| Si7-O8 | 1.674 |
| O8-C9 | 1.345 |
| C9-C10 | 1.493 |
| C9=O11 | 1.209 |

| angle | value (degrees) |
| --- | --- |
| C1-O2-C3 | 114.5 |
| O2-C3-O4 | 124.6 |
| O2-C3-C5 | 109.5 |
| O4-C3-C5 | 125.9 |
| C3-C5-O6 | 111.4 |
| C5-O6-Si7 | 127.4 |
| O6-Si7-O8 | 113.2 |
| Si7-O8-C9 | 118.2 |
| O8-C9-C10 | 113.0 |
| O8-C9-O11 | 121.8 |
| C10-C9-O11 | 125.2 |

## COC(=O)CO[SiH2][N+](=O)[O-]

| bond | length (Å) |
| --- | --- |
| C1-O2 | 1.439 |
| O2-C3 | 1.322 |
| C3=O4 | 1.208 |
| C3-C5 | 1.506 |
| C5-O6 | 1.400 |
| O6-Si7 | 1.621 |
| Si7-N8 | 1.847 |
| N8=O9 | 1.231 |
| N8-O10 | 1.229 |

| angle | value (degrees) |
| --- | --- |
| C1-O2-C3 | 114.7 |
| O2-C3-O4 | 125.1 |
| O2-C3-C5 | 112.6 |
| O4-C3-C5 | 122.3 |
| C3-C5-O6 | 111.0 |
| C5-O6-Si7 | 130.3 |
| O6-Si7-N8 | 109.6 |
| Si7-N8-O9 | 119.9 |
| Si7-N8-O10 | 115.8 |
| O9-N8-O10 | 124.3 |